Computed conformers of C=C[C@H]1C=CCC[C@H]1COC (gas phase, atoms numbered as in the SMILES, hydrogens last, ±0.004 eV)

conformer,shape,relative energy (eV)
1,C1-C2-C3-C4 -19°; C7-C8-C9-O10 177°; C8-C9-O10-C11 -179°,0.000
2,C1-C2-C3-C4 116°; C7-C8-C9-O10 -67°; C8-C9-O10-C11 178°,0.027
3,C1-C2-C3-C4 -19°; C7-C8-C9-O10 172°; C8-C9-O10-C11 71°,0.043
4,C1-C2-C3-C4 123°; C7-C8-C9-O10 178°; C8-C9-O10-C11 72°,0.082
5,C1-C2-C3-C4 111°; C7-C8-C9-O10 47°; C8-C9-O10-C11 172°,0.082